# Reaction energies, computed (isolated molecules, 298.15 K, ±1.8 to 4 kJ/mol)

| reaction | reaction enthalpy (kJ/mol) | Gibbs energy of reaction (kJ/mol) |
| --- | --- | --- |
| CCCO[SiH3] + ClCl ⇌ CC(Cl)CO[SiH3] + Cl | -131 | -128 |
| CCCO[SiH3] + C ⇌ CC + CCO[SiH3] | 11 | 8 |
| CCCO[SiH3] + ClCl ⇌ [SiH3]OCCCCl + Cl | -122 | -120 |
| CCO[SiH2]C(C)(C)C + ClCl ⇌ CC(C)(C)[SiH2]OCCCl + Cl | -116 | -113 |
| CCO[SiH2]C(C)(C)C + C ⇌ CC + CO[SiH2]C(C)(C)C | 25 | 21 |
| CCO[SiH2]C(C)(C)C + ClCl ⇌ CCO[SiH2]C(C)(C)CCl + Cl | -122 | -120 |
| CCO[SiH2]CCl + ClCl ⇌ CCO[SiH2]C(Cl)Cl + Cl | -110 | -107 |
| CCO[SiH2]CCl + C ⇌ CC + CO[SiH2]CCl | 25 | 21 |
| CCO[SiH2]CCl + ClCl ⇌ ClCCO[SiH2]CCl + Cl | -114 | -113 |
| CCO[SiH2]CCl + O ⇌ CCO[SiH2]CO + Cl | 39 | 41 |
| CC[SiH2]OC + ClCl ⇌ CC[SiH2]OCCl + Cl | -133 | -128 |
| CC[SiH2]OC + C ⇌ CC + CO[SiH2]C | -2 | -5 |
| CC[SiH2]OC + ClCl ⇌ CO[SiH2]CCCl + Cl | -122 | -121 |
| CC[SiH2]OC[SiH3] + ClCl ⇌ CC[SiH2]OC([SiH3])Cl + Cl | -127 | -121 |
| CC[SiH2]OC[SiH3] + ClCl ⇌ CC(Cl)[SiH2]OC[SiH3] + Cl | -120 | -117 |
| CC[SiH2]OC[SiH3] + C ⇌ CC + C[SiH2]OC[SiH3] | -2 | -5 |
| CN(C)CO[SiH2]Oc1ccccc1 + ClCl ⇌ CN(CCl)CO[SiH2]Oc1ccccc1 + Cl | -137 | -133 |
| CN(C)CO[SiH2]Oc1ccccc1 + ClCl ⇌ CN(C)CO[SiH2]Oc1ccc(Cl)cc1 + Cl | -114 | -112 |
| CN(C)CO[SiH2]Oc1ccccc1 + ClCl ⇌ CN(C)CO[SiH2]Oc1cccc(Cl)c1 + Cl | -126 | -120 |
| CN(C)CO[SiH2]Oc1ccccc1 + O[N+](=O)[O-] ⇌ CN(C)CO[SiH2]Oc1cccc([N+](=O)[O-])c1 + O | -129 | -122 |
| CN(C)CO[SiH2]Oc1ccccc1 + O[N+](=O)[O-] ⇌ CN(C)CO[SiH2]Oc1ccccc1[N+](=O)[O-] + O | -114 | -103 |
| CN(C)CO[SiH2]Oc1ccccc1 + ClCl ⇌ CN(C)C(Cl)O[SiH2]Oc1ccccc1 + Cl | -147 | -143 |
| CN(C)[SiH2]OCC1CC1 + ClCl ⇌ CN(C)[SiH2]OCC1(Cl)CC1 + Cl | -126 | -122 |
| CN(C)[SiH2]OCC1CC1 + [H][H] ⇌ CC(C)CO[SiH2]N(C)C | -160 | -127 |
| CN(C)[SiH2]OCC1CC1 + [H][H] ⇌ CCCCO[SiH2]N(C)C | -152 | -119 |
| CN(C)[SiH2]OCC1CC1 + ClCl ⇌ CN(CCl)[SiH2]OCC1CC1 + Cl | -144 | -141 |
| CN(C)[SiH2]OCC1CC1 + C ⇌ CC1CC1 + CO[SiH2]N(C)C | 26 | 13 |
| CN(C)[SiH2]OCCC#N + C ⇌ C#N + CCCO[SiH2]N(C)C | 44 | 39 |
| CN(C)[SiH2]OCCC#N + O ⇌ CN(C)[SiH2]OCCC(N)=O | -72 | -27 |
| CN(C)[SiH2]OCCC#N + ClCl ⇌ CN(C)[SiH2]OC(Cl)CC#N + Cl | -133 | -130 |
| CN(C)[SiH2]OCCC#N + ClCl ⇌ CN(C)[SiH2]OCC(Cl)C#N + Cl | -100 | -97 |
| CN(C)[SiH2]OCCC#N + C ⇌ CC#N + CCO[SiH2]N(C)C | 12 | 1 |
| COC(=O)CO[SiH3] + C ⇌ CCO[SiH3] + COC=O | 29 | 18 |
| COC(=O)CO[SiH3] + O ⇌ CO + O=C(O)CO[SiH3] | 26 | 19 |
| COC(=O)CO[SiH3] + ClCl ⇌ COC(=O)C(Cl)O[SiH3] + Cl | -124 | -120 |
| COC(=O)CO[SiH3] + ClCl ⇌ O=C(CO[SiH3])OCCl + Cl | -108 | -108 |
| COC(=O)CO[SiH3] + C ⇌ COC(C)=O + CO[SiH3] | 13 | -1 |
| COC(=O)[SiH2]OCCc1ccccc1 + O[N+](=O)[O-] ⇌ COC(=O)[SiH2]OCCc1cccc([N+](=O)[O-])c1 + O | -128 | -123 |
| COC(=O)[SiH2]OCCc1ccccc1 + C ⇌ CCc1ccccc1 + CO[SiH2]C(=O)OC | 30 | 13 |
| COC(=O)[SiH2]OCCc1ccccc1 + C ⇌ CCO[SiH2]C(=O)OC + Cc1ccccc1 | 16 | -2 |
| COC(=O)[SiH2]OCCc1ccccc1 + ClCl ⇌ COC(=O)[SiH2]OC(Cl)Cc1ccccc1 + Cl | -138 | -136 |
| COC(=O)[SiH2]OCCc1ccccc1 + O ⇌ CO + O=C(O)[SiH2]OCCc1ccccc1 | 23 | 15 |
| COC(=O)[SiH2]OCCc1ccccc1 + O[N+](=O)[O-] ⇌ COC(=O)[SiH2]OCCc1ccc([N+](=O)[O-])cc1 + O | -129 | -124 |
| COC(=O)[SiH2]OCCc1ccccc1 + ClCl ⇌ COC(=O)[SiH2]OCCc1cccc(Cl)c1 + Cl | -127 | -123 |
| COC(=O)[SiH2]OCCc1ccccc1 + ClCl ⇌ COC(=O)[SiH2]OCCc1ccccc1Cl + Cl | -124 | -121 |
| COCCO[SiH2]C1CO1 + O ⇌ COCCO[SiH2]C(O)CO | -100 | -52 |
| COCCO[SiH2]C1CO1 + C ⇌ CCOC + CO[SiH2]C1CO1 | 23 | 10 |
| COCCO[SiH2]C1CO1 + ClCl ⇌ COCCO[SiH2]C1(Cl)CO1 + Cl | -137 | -134 |
| COCCO[SiH2]C1CO1 + C ⇌ CCO[SiH2]C1CO1 + COC | 21 | 13 |
| COCCO[SiH2]C1CO1 + ClCl ⇌ COC(Cl)CO[SiH2]C1CO1 + Cl | -142 | -138 |
| COCCO[SiH2]O + ClCl ⇌ O[SiH2]OCCOCCl + Cl | -121 | -120 |
| COCCO[SiH2]O + ClCl ⇌ COC(Cl)CO[SiH2]O + Cl | -138 | -136 |
| COCCO[SiH2]O + C ⇌ CCOC + CO[SiH2]O | 33 | 19 |
| COCCO[SiH2]O + C ⇌ CCO[SiH2]O + COC | 33 | 22 |